Tautomeric equilibria (calculated, gas phase, 298.15 K, ±0.3 kcal/mol):

{"tautomer_a": "CS(=O)(=O)CC(=O)S", "tautomer_b": "CS(=O)(=O)CC(O)=S", "delta_h_a_to_b_kcal_per_mol": 4.1, "delta_g_a_to_b_kcal_per_mol": 4.5, "b_at_equilibrium": "<1"}
{"tautomer_a": "CS(=O)(=O)CC(=O)S", "tautomer_b": "CS(=O)(=O)C=C(O)S", "delta_h_a_to_b_kcal_per_mol": 8.8, "delta_g_a_to_b_kcal_per_mol": 9.0, "b_at_equilibrium": "<1"}
{"tautomer_a": "CSCC(=O)S", "tautomer_b": "CSCC(O)=S", "delta_h_a_to_b_kcal_per_mol": 4.3, "delta_g_a_to_b_kcal_per_mol": 4.5, "b_at_equilibrium": "<1"}
{"tautomer_a": "CSCC(=O)S", "tautomer_b": "CSC=C(O)S", "delta_h_a_to_b_kcal_per_mol": 16.6, "delta_g_a_to_b_kcal_per_mol": 16.4, "b_at_equilibrium": "<1"}
{"tautomer_a": "N#CCC(=O)S", "tautomer_b": "N#CC=C(O)S", "delta_h_a_to_b_kcal_per_mol": 11.2, "delta_g_a_to_b_kcal_per_mol": 11.6, "b_at_equilibrium": "<1"}
{"tautomer_a": "N#CCC(=O)S", "tautomer_b": "N#CCC(O)=S", "delta_h_a_to_b_kcal_per_mol": 4.5, "delta_g_a_to_b_kcal_per_mol": 4.9, "b_at_equilibrium": "<1"}
{"tautomer_a": "NCC(=O)S", "tautomer_b": "NCC(O)=S", "delta_h_a_to_b_kcal_per_mol": 4.4, "delta_g_a_to_b_kcal_per_mol": 5.2, "b_at_equilibrium": "<1"}
{"tautomer_a": "NCC(=O)S", "tautomer_b": "NC=C(O)S", "delta_h_a_to_b_kcal_per_mol": 12.8, "delta_g_a_to_b_kcal_per_mol": 13.2, "b_at_equilibrium": "<1"}
{"tautomer_a": "NCC(=O)S", "tautomer_b": "N=CC(O)S", "delta_h_a_to_b_kcal_per_mol": 12.8, "delta_g_a_to_b_kcal_per_mol": 13.6, "b_at_equilibrium": "<1"}
{"tautomer_a": "O=C(S)CB(O)O", "tautomer_b": "OB(O)CC(O)=S", "delta_h_a_to_b_kcal_per_mol": 5.0, "delta_g_a_to_b_kcal_per_mol": 5.2, "b_at_equilibrium": "<1"}
{"tautomer_a": "O=C(S)CB(O)O", "tautomer_b": "OB(O)C=C(O)S", "delta_h_a_to_b_kcal_per_mol": 12.7, "delta_g_a_to_b_kcal_per_mol": 12.6, "b_at_equilibrium": "<1"}
{"tautomer_a": "O=C(S)CCF", "tautomer_b": "OC(=S)CCF", "delta_h_a_to_b_kcal_per_mol": 4.1, "delta_g_a_to_b_kcal_per_mol": 4.5, "b_at_equilibrium": "<1"}
{"tautomer_a": "O=C(S)CCF", "tautomer_b": "OC(S)=CCF", "delta_h_a_to_b_kcal_per_mol": 17.7, "delta_g_a_to_b_kcal_per_mol": 17.3, "b_at_equilibrium": "<1"}
{"tautomer_a": "O=C(S)CCO", "tautomer_b": "OCCC(O)=S", "delta_h_a_to_b_kcal_per_mol": 3.9, "delta_g_a_to_b_kcal_per_mol": 4.3, "b_at_equilibrium": "<1"}
{"tautomer_a": "O=C(S)CCO", "tautomer_b": "OCC=C(O)S", "delta_h_a_to_b_kcal_per_mol": 17.9, "delta_g_a_to_b_kcal_per_mol": 17.5, "b_at_equilibrium": "<1"}
{"tautomer_a": "O=C(S)CS", "tautomer_b": "OC(=S)CS", "delta_h_a_to_b_kcal_per_mol": 3.7, "delta_g_a_to_b_kcal_per_mol": 4.2, "b_at_equilibrium": "<1"}
{"tautomer_a": "O=C(S)CS", "tautomer_b": "OC(S)=CS", "delta_h_a_to_b_kcal_per_mol": 12.5, "delta_g_a_to_b_kcal_per_mol": 12.8, "b_at_equilibrium": "<1"}
{"tautomer_a": "O=C(S)CS", "tautomer_b": "OC(S)C=S", "delta_h_a_to_b_kcal_per_mol": 17.6, "delta_g_a_to_b_kcal_per_mol": 18.3, "b_at_equilibrium": "<1"}